Computed bond strengths (isolated molecules, 298.15 K, machine-learned potential, ±0.5 kcal/mol):

CC1CCC([N+](=O)[O-])(S(C)(=O)=O)C1:

bond	radicals formed	bond dissociation enthalpy (kcal/mol)
C-H	[CH2]S(=O)(=O)C1([N+](=O)[O-])CCC(C)C1 + hydrogen atom, [H]	104.5
C-H	[CH2]C1CCC([N+](=O)[O-])(S(C)(=O)=O)C1 + hydrogen atom, [H]	101.8
C-H	CC1[CH]CC([N+](=O)[O-])(S(C)(=O)=O)C1 + hydrogen atom, [H]	97.9
C-H	CC1[CH]C([N+](=O)[O-])(S(C)(=O)=O)CC1 + hydrogen atom, [H]	96.7
C-H	CC1C[CH]C([N+](=O)[O-])(S(C)(=O)=O)C1 + hydrogen atom, [H]	96.5
C-H	C[C]1CCC([N+](=O)[O-])(S(C)(=O)=O)C1 + hydrogen atom, [H]	95.8
C-C	methyl radical, [CH3] + CS(=O)(=O)C1([N+](=O)[O-])C[CH]CC1	88.1
C-S	CC1CCC([N+](=O)[O-])([S](=O)=O)C1 + methyl radical, [CH3]	72.2
C-S	CC1CC[C]([N+](=O)[O-])C1 + C[S](=O)=O	59.2
C-N	CC1CC[C](S(C)(=O)=O)C1 + O=[N+][O-]	53.9

CC1CCC1(N)N(C)C:

bond	radicals formed	bond dissociation enthalpy (kcal/mol)
C-H	CC1C[CH]C1(N)N(C)C + hydrogen atom, [H]	101.9
C-H	CC1[CH]CC1(N)N(C)C + hydrogen atom, [H]	100.2
N-H	CC1CCC1([NH])N(C)C + hydrogen atom, [H]	99.2
C-H	[CH2]C1CCC1(N)N(C)C + hydrogen atom, [H]	98.7
C-H	C[C]1CCC1(N)N(C)C + hydrogen atom, [H]	97.8
C-C	methyl radical, [CH3] + CN(C)C1(N)[CH]CC1	92.0
C-H	[CH2]N(C)C1(N)CCC1C + hydrogen atom, [H]	90.6
C-N	CC1CC[C]1N(C)C + amino radical, [NH2]	82.1
C-N	C[N]C1(N)CCC1C + methyl radical, [CH3]	78.2
C-N	CC1CC[C]1N + C[N]C	76.8

CC1CCC1Br:

bond	radicals formed	bond dissociation enthalpy (kcal/mol)
C-H	CC1[CH]CC1Br + hydrogen atom, [H]	101.4
C-H	[CH2]C1CCC1Br + hydrogen atom, [H]	101.0
C-H	CC1C[CH]C1Br + hydrogen atom, [H]	99.6
C-H	CC1CC[C]1Br + hydrogen atom, [H]	98.5
C-H	C[C]1CCC1Br + hydrogen atom, [H]	96.0
C-C	methyl radical, [CH3] + BrC1[CH]CC1	90.2
C-Br	CC1[CH]CC1 + bromine atom, [Br]	74.2